## Geometry, computed (gas phase, Å, at the energy minimum)

### C#CC[C@H]1COC(=O)[C@H]1C, C8H10O2

20
C#CC[C@H]1COC(=O)[C@H]1C C8H10O2
H -1.414 1.071 -0.789
H -1.594 -0.170 0.438
H 0.149 0.106 -2.793
C 0.455 0.433 0.090
H -1.080 -0.892 -2.004
H 0.992 1.348 -0.155
H 1.839 -0.660 -1.115
C -1.324 1.770 1.177
C 0.979 -0.176 1.388
H 0.310 -1.655 -2.752
H 0.472 0.192 2.275
C -1.516 2.621 2.008
O 0.367 -3.057 -0.369
C -1.044 0.739 0.181
C 0.588 -1.935 -0.019
O 0.712 -1.586 1.284
H 2.054 -0.032 1.495
C -0.012 -0.784 -2.187
C 0.768 -0.702 -0.889
H -1.703 3.371 2.736

Rotational constants (GHz): 2.498, 0.916, 0.767

### C#CC[C@H]1COC(=O)[C@@H]1C, C8H10O2

20
C#CC[C@H]1COC(=O)[C@@H]1C C8H10O2
C 1.558 2.214 -1.608
H -0.073 -0.406 -2.131
H 1.125 -1.036 2.608
C -0.694 1.532 -0.352
C -0.795 0.024 -0.127
H 0.392 0.565 2.458
O 0.765 -3.013 0.711
H 1.299 -0.195 0.263
C 0.309 -0.478 2.155
H -1.723 -0.176 0.414
C 0.358 -0.605 0.646
C -0.785 -0.805 -1.407
H -0.742 2.042 0.611
H 2.456 2.480 -2.108
O -0.355 -2.116 -1.008
H -1.761 -0.906 -1.873
H -1.553 1.876 -0.930
C 0.311 -2.046 0.174
H -0.628 -0.878 2.543
C 0.535 1.926 -1.040

Rotational constants (GHz): 2.164, 0.963, 0.847

### C#CC[C@H]1COC(=O)[C@@H]1C#N, C8H7NO2

18
C#CC[C@H]1COC(=O)[C@@H]1C#N C8H7NO2
C -0.242 2.609 -1.429
H 0.411 0.961 1.013
C 1.491 -0.834 1.367
C 0.992 -0.955 -0.872
C -0.334 -0.683 -0.170
H 0.950 -1.790 -1.563
C 0.166 -0.097 1.150
H 0.179 3.565 -1.620
H 1.358 -0.066 -1.386
C -0.740 1.530 -1.229
H -2.222 0.320 -0.377
O 2.089 -0.982 2.385
O 1.917 -1.300 0.172
C -1.299 0.209 -0.948
C -0.765 -0.230 2.259
H -1.567 -0.280 -1.886
H -0.829 -1.632 0.039
N -1.556 -0.343 3.094

Rotational constants (GHz): 1.484, 0.940, 0.709

### C#CC[C@H]1COC(=O)[C@H]1[C@H]1CO1, C9H10O3

22
C#CC[C@H]1COC(=O)[C@H]1[C@H]1CO1 C9H10O3
H 1.406 1.706 0.651
H 3.178 -0.126 -1.121
C 1.570 0.812 0.056
C -0.853 -1.154 -0.752
C 1.305 -1.668 -0.197
H -0.846 -0.458 -1.590
H -0.984 1.431 1.580
H -4.969 0.544 0.501
H -0.962 -1.063 1.383
O 2.361 -2.232 -0.231
C -3.914 0.656 0.544
H 1.328 -0.578 1.637
H -1.772 -1.731 -0.754
C -0.588 -0.437 0.571
C -2.719 0.802 0.595
H -0.925 1.557 -0.174
O 0.239 -2.073 -0.914
C 0.946 -0.436 0.627
O 1.391 1.016 -1.347
C 2.722 0.812 -0.842
H 3.350 1.692 -0.876
C -1.264 0.929 0.652

Rotational constants (GHz): 1.686, 0.680, 0.554

### C#CC[C@H]1COC(=O)[C@@H]1[C@H]1CO1, C9H10O3

22
C#CC[C@H]1COC(=O)[C@@H]1[C@H]1CO1 C9H10O3
H -1.486 3.415 1.253
H 3.638 -0.035 -1.993
H 0.268 2.941 0.968
C 2.595 -0.223 -1.927
C -0.169 0.212 0.644
C -1.177 1.318 0.663
H -0.277 -3.056 0.192
H 1.262 -2.168 0.083
H 0.820 0.626 0.423
C -0.070 -0.501 1.982
C 0.212 -2.101 0.366
O -0.155 -0.023 3.075
O -1.128 2.203 -0.460
H -0.286 -1.550 -2.378
C -0.474 -0.925 -0.323
H -0.570 0.171 -2.166
H -1.553 -1.099 -0.327
C -0.781 2.708 0.837
H -2.182 1.030 0.956
C 1.409 -0.431 -1.875
O 0.131 -1.824 1.775
C -0.026 -0.685 -1.766

Rotational constants (GHz): 1.075, 0.909, 0.600

### C#CC[C@H]1COC(=O)[C@H]1CC#N, C9H9NO2

21
C#CC[C@H]1COC(=O)[C@H]1CC#N C9H9NO2
H 1.464 1.504 0.389
H -3.366 -1.417 0.901
C 0.421 0.217 -0.969
C -0.541 1.289 -1.497
C 2.295 -0.944 1.219
O -0.994 1.794 1.871
H 1.337 0.206 -1.555
C -2.461 -1.373 0.346
C -0.595 1.495 0.784
H 0.541 -1.915 -0.639
C -1.438 -1.317 -0.287
H -0.351 -1.455 -2.070
C 0.680 0.743 0.445
N 3.273 -1.480 0.912
H 1.150 0.274 2.484
C 1.046 -0.254 1.538
O -1.232 1.826 -0.357
H -0.009 2.103 -1.987
C -0.181 -1.193 -1.024
H -1.294 0.889 -2.171
H 0.255 -0.992 1.666

Rotational constants (GHz): 1.270, 0.805, 0.710